**Calculated reaction energies (gas phase, 298.15 K, ±2 to 5 kJ/mol)**

| reaction | type | heat of reaction (kJ/mol) | Gibbs energy of reaction (kJ/mol) |
| --- | --- | --- | --- |
| O[SiH2]OCS + ClCl (chlorine) ⇌ O[SiH2]OC(S)Cl + Cl (hydrogen chloride) | chlorination of a saturated carbon | -120 | -117 |
| CC(C)c1cccnc1S(C)(=O)=O + ClCl (chlorine) ⇌ CC(C)c1cccnc1S(=O)(=O)CCl + Cl (hydrogen chloride) | chlorination of a saturated carbon | -92 | -89 |
| CC(C)c1cccnc1S(C)(=O)=O + O[N+](=O)[O-] (nitric acid) ⇌ CC(C)c1cc([N+](=O)[O-])cnc1S(C)(=O)=O + O (water) | nitration of the aromatic ring with nitric acid | -113 | -108 |
| CC(C)c1cccnc1S(C)(=O)=O + ClCl (chlorine) ⇌ CC(C)c1ccc(Cl)nc1S(C)(=O)=O + Cl (hydrogen chloride) | chlorination of the aromatic ring | -126 | -123 |
| CC(C)c1cccnc1S(C)(=O)=O + ClCl (chlorine) ⇌ CC(C)c1c(Cl)ccnc1S(C)(=O)=O + Cl (hydrogen chloride) | chlorination of the aromatic ring | -108 | -105 |
| O=S(=O)(Nc1cccc2c1CCOC2)C1CCCN1 + ClCl (chlorine) ⇌ O=S(=O)(Nc1ccc(Cl)c2c1CCOC2)C1CCCN1 + Cl (hydrogen chloride) | chlorination of the aromatic ring | -123 | -120 |
| O=S(=O)(Nc1cccc2c1CCOC2)C1CCCN1 + ClCl (chlorine) ⇌ O=S(=O)(Nc1c(Cl)ccc2c1CCOC2)C1CCCN1 + Cl (hydrogen chloride) | chlorination of the aromatic ring | -115 | -114 |
| O=S(=O)(Nc1cccc2c1CCOC2)C1CCCN1 + ClCl (chlorine) ⇌ O=S(=O)(Nc1cccc2c1C(Cl)COC2)C1CCCN1 + Cl (hydrogen chloride) | chlorination of a saturated carbon | -123 | -120 |
| O=S(=O)(Nc1cccc2c1CCOC2)C1CCCN1 + O[N+](=O)[O-] (nitric acid) ⇌ O=[N+]([O-])c1ccc2c(c1NS(=O)(=O)C1CCCN1)CCOC2 + O (water) | nitration of the aromatic ring with nitric acid | -112 | -105 |
| CC(=O)CCC(F)CS(C)(=O)=O + C#N (hydrogen cyanide) ⇌ CC(O)(C#N)CCC(F)CS(C)(=O)=O | addition of hydrogen cyanide to the carbonyl group | -40 | 13 |
| CC(=O)CCC(F)CS(C)(=O)=O + NO (hydroxylamine) ⇌ CC(CCC(F)CS(C)(=O)=O)=NO + O (water) | oxime formation | -43 | -37 |
| CC(=O)CCC(F)CS(C)(=O)=O + CN (methylamine) ⇌ CN=C(C)CCC(F)CS(C)(=O)=O + O (water) | imine formation with methylamine | -1 | 10 |
| CC(=O)CCC(F)CS(C)(=O)=O + O (water) ⇌ CC(O)(O)CCC(F)CS(C)(=O)=O | hydration of the carbonyl group | -24 | 33 |
| O=C(COc1ccccc1)Cc1ccco1 + ClCl (chlorine) ⇌ O=C(COc1ccccc1)Cc1ccc(Cl)o1 + Cl (hydrogen chloride) | chlorination of the aromatic ring | -109 | -107 |
| O=C(COc1ccccc1)Cc1ccco1 + O[N+](=O)[O-] (nitric acid) ⇌ O=C(COc1ccccc1)Cc1ccc([N+](=O)[O-])o1 + O (water) | nitration of the aromatic ring with nitric acid | -108 | -100 |
| O=C(COc1ccccc1)Cc1ccco1 + CO (methanol) ⇌ COC(O)(COc1ccccc1)Cc1ccco1 | addition of methanol to the carbonyl group | -48 | 7 |
| O=C(COc1ccccc1)Cc1ccco1 + C (methane) ⇌ CC(=O)COc1ccccc1 + Cc1ccco1 (2-methylfuran) | exchange of groups with methane | 4 | -9 |
| C=CCC1CC1C=C + C=CC=C (1,3-butadiene) ⇌ C=CC1CC1CC1CC=CCC1 | Diels-Alder reaction with 1,3-butadiene | -160 | -98 |
| C=CCC1CC1C=C + Br (hydrogen bromide) ⇌ C=CCC1CC1C(C)Br | addition of hydrogen bromide to the C=C bond | -80 | -36 |
| C=CCC1CC1C=C + O (water) ⇌ C=CCC1CC1CCO | addition of water to the C=C bond | -30 | 17 |
| C=CCC1CC1C=C + [H][H] (hydrogen) ⇌ C=CCCC(C)C=C | opening of the three-membered ring with hydrogen | -144 | -112 |
| O=C(CBr)OC(=O)CCF + ClCl (chlorine) ⇌ O=C(CBr)OC(=O)CC(F)Cl + Cl (hydrogen chloride) | chlorination of a saturated carbon | -122 | -117 |
| O=C(CBr)OC(=O)CCF + C (methane) ⇌ CCC(=O)OC(=O)CBr + CF (fluoromethane) | exchange of groups with methane | 16 | 11 |
| O=C(CBr)OC(=O)CCF + ClCl (chlorine) ⇌ O=C(CCF)OC(=O)C(Cl)Br + Cl (hydrogen chloride) | chlorination of a saturated carbon | -91 | -89 |
| O=C(CBr)OC(=O)CCF + C (methane) ⇌ CC(=O)OC(=O)CBr + CCF | exchange of groups with methane | 2 | -8 |
| CSC1CC1C=COc1ccccc1 + BrBr (bromine) ⇌ CSC1CC1C(Br)C(Br)Oc1ccccc1 | addition of bromine to the C=C bond | -121 | -69 |
| CSC1CC1C=COc1ccccc1 + [H][H] (hydrogen) ⇌ CSC(C)CC=COc1ccccc1 | opening of the three-membered ring with hydrogen | -145 | -112 |
| CSC1CC1C=COc1ccccc1 + ClCl (chlorine) ⇌ CSC1CC1C=COc1ccc(Cl)cc1 + Cl (hydrogen chloride) | chlorination of the aromatic ring | -120 | -116 |
| CSC1CC1C=COc1ccccc1 + O[N+](=O)[O-] (nitric acid) ⇌ CSC1CC1C=COc1ccc([N+](=O)[O-])cc1 + O (water) | nitration of the aromatic ring with nitric acid | -130 | -123 |